Distorted molecules, calculated positions (Å) and forces (eV/Å, ±0.009). Atoms in the order of the SMILES, hydrogens last

# CC(C)(C)/C=C\C=N/[C@H]1CO1

Energy above the relaxed shape: 1.665 eV

atom x y z Fx Fy Fz
C1 0.158 -2.187 2.377 4.313 0.700 -3.475
C2 0.452 -0.889 1.523 0.528 -3.984 -2.294
C3 1.834 -1.085 0.764 -1.574 -3.563 2.515
C4 0.529 0.263 2.363 0.541 0.615 3.490
C5 -0.687 -0.829 0.549 -2.742 0.844 -3.177
C6 -0.932 0.108 -0.482 1.142 -1.084 1.864
C7 -0.026 1.240 -0.767 0.194 1.317 -1.150
N8 -0.172 2.135 -1.749 1.254 -1.741 3.909
C9 -1.248 2.021 -2.600 1.403 -0.849 -1.749
C10 -0.916 1.681 -3.973 -1.483 -0.028 -2.484
O11 -1.684 0.778 -3.124 0.071 -0.090 -0.344
H12 0.990 -2.287 3.010 0.718 -0.166 1.547
H13 0.135 -3.106 1.812 0.022 -0.030 -0.708
H14 -0.721 -2.082 2.784 -4.456 0.568 2.821
H15 1.817 -1.983 0.135 -0.158 0.366 -0.056
H16 2.070 -0.271 0.247 0.818 3.309 -2.512
H17 2.666 -1.233 1.455 -0.243 -0.055 0.413
H18 0.692 1.182 1.891 0.686 1.180 -0.774
H19 1.272 0.062 3.174 -0.137 0.508 -0.712
H20 -0.371 0.414 2.914 -1.030 0.019 0.409
H21 -1.540 -1.635 0.554 1.908 1.391 0.398
H22 -1.802 0.014 -1.131 0.273 -0.179 0.423
H23 0.874 1.376 -0.095 -1.172 -0.042 -1.067
H24 -2.002 2.722 -2.500 -1.411 1.363 0.567
H25 -1.551 2.168 -4.809 1.122 -0.904 1.386
H26 0.047 1.264 -4.334 -0.584 0.532 0.759

# c1ccc(Oc2ccncn2)cc1

Energy above the relaxed shape: 0.302 eV

atom x y z Fx Fy Fz
C1 0.337 2.469 2.406 0.069 -0.218 -0.276
C2 -0.757 2.344 1.554 0.029 0.008 0.024
C3 -0.665 1.575 0.402 0.225 -0.006 0.108
C4 0.529 0.931 0.121 1.772 -0.375 0.477
O5 0.681 0.219 -1.067 -0.208 -0.081 -0.194
C6 0.020 -0.947 -1.208 0.004 0.047 -0.011
C7 0.136 -1.594 -2.441 0.019 -0.010 -0.001
C8 -0.536 -2.789 -2.555 -0.019 -0.029 -0.010
N9 -1.267 -3.318 -1.557 0.007 0.009 0.002
C10 -1.295 -2.604 -0.442 0.013 -0.007 -0.030
N11 -0.685 -1.435 -0.207 -0.008 0.004 0.014
C12 1.702 1.001 0.932 -6.122 3.442 1.724
C13 1.528 1.819 2.103 0.890 -1.026 -1.083
H14 0.260 3.069 3.300 0.043 -0.008 0.009
H15 -1.684 2.848 1.786 -0.023 0.014 0.006
H16 -1.505 1.466 -0.270 0.056 -0.023 0.002
H17 0.722 -1.171 -3.241 -0.003 0.002 -0.005
H18 -0.499 -3.358 -3.474 -0.002 0.003 0.005
H19 -1.874 -3.005 0.379 -0.008 -0.005 0.013
H20 2.543 0.529 0.696 3.285 -1.837 -0.913
H21 2.381 1.914 2.759 -0.019 0.095 0.139

# C=C[C@H](OC/C=C\[C@H]1CO1)[N+](=O)[O-]

Energy above the relaxed shape: 8.716 eV

atom x y z Fx Fy Fz
C1 2.556 0.767 -2.409 -5.317 -4.070 3.073
C2 1.290 1.208 -1.770 15.076 11.305 -11.229
C3 0.527 0.496 -1.113 -6.451 -10.061 5.877
O4 0.945 -1.008 -1.071 -2.784 5.098 -1.041
C5 -0.040 -1.603 -0.242 4.125 -3.879 2.187
C6 0.368 -1.479 1.252 6.715 -4.528 -8.130
C7 -0.166 -0.971 2.227 -4.747 5.310 5.664
C8 -1.562 -0.172 2.227 4.085 -8.512 4.668
C9 -1.820 1.106 1.857 3.307 5.112 -0.694
O10 -2.034 -0.110 1.006 -2.146 3.296 -3.317
N11 -0.835 0.756 -1.621 -5.103 5.754 -0.069
O12 -1.496 0.076 -2.323 0.435 -3.046 -0.937
O13 -1.375 1.990 -1.404 3.194 -3.353 0.701
H14 3.191 1.348 -2.996 0.708 1.078 -0.593
H15 2.731 -0.514 -2.381 -0.318 4.210 -0.059
H16 1.136 2.558 -1.931 0.083 -4.569 0.814
H17 0.478 0.691 -0.109 -0.466 0.812 2.699
H18 -1.069 -1.625 -0.298 -2.057 1.229 -1.423
H19 0.327 -2.578 -0.598 -1.091 -0.826 1.075
H20 1.532 -1.903 1.407 -3.187 0.980 -0.439
H21 0.493 -0.990 3.039 0.021 0.325 1.970
H22 -2.223 -0.787 2.885 0.236 1.119 0.179
H23 -2.542 1.593 2.459 -1.648 0.271 -0.587
H24 -0.876 1.971 1.702 -2.672 -3.056 -0.390